Conformers (computed, gas phase, atoms numbered as in the SMILES, hydrogens last, ±0.4 kJ/mol)

OB(O)C(F)(F)[C@H]1CCCCCS1

conformer	shape	ΔE (kJ/mol)
1	H14-O1-B2-O3 -1°; O1-B2-O3-H15 179°; O1-B2-C4-F5 -174°; B2-C4-C7-C8 175°	0.0
2	H14-O1-B2-O3 176°; O1-B2-O3-H15 179°; O1-B2-C4-F5 -72°; B2-C4-C7-C8 173°	4.6
3	H14-O1-B2-O3 170°; O1-B2-O3-H15 177°; O1-B2-C4-F5 157°; B2-C4-C7-C8 172°	12.4
4	H14-O1-B2-O3 172°; O1-B2-O3-H15 -180°; O1-B2-C4-F5 49°; B2-C4-C7-C8 179°	15.8
5	H14-O1-B2-O3 2°; O1-B2-O3-H15 -2°; O1-B2-C4-F5 -114°; B2-C4-C7-C8 177°	27.1

NC[SiH2]F

conformer	shape	ΔE (kJ/mol)
1	H5-N1-C2-Si3 -178°; N1-C2-Si3-F4 -57°	0.0
2	H5-N1-C2-Si3 63°; N1-C2-Si3-F4 70°	3.3
3	H5-N1-C2-Si3 56°; N1-C2-Si3-F4 -57°	4.0

10
NC[SiH2]F conformer 1, 0.0 kJ/mol
N -0.0257 1.4458 0.3894
C 0.4715 0.3329 -0.4282
Si -0.5308 -1.1902 -0.0661
F -0.4267 -1.4749 1.5017
H 0.4814 2.2963 0.1881
H 0.1107 1.2500 1.3718
H 0.3183 0.5770 -1.4828
H 1.5416 0.1217 -0.3102
H -1.9513 -0.9955 -0.3893
H 0.0110 -2.3631 -0.7746

10
NC[SiH2]F conformer 2, 3.3 kJ/mol
N -0.0122 1.1511 0.9859
C -0.6015 -0.0388 0.3622
Si 0.5876 -0.8003 -0.8490
F 1.8101 -1.4700 -0.0847
H 0.1651 1.8665 0.2942
H -0.6421 1.5524 1.6665
H -0.7967 -0.7798 1.1406
H -1.5613 0.1364 -0.1437
H -0.0819 -1.8552 -1.6293
H 1.1329 0.2378 -1.7428

10
NC[SiH2]F conformer 3, 4.0 kJ/mol
N -0.6687 -0.5381 -1.3583
C 0.4249 0.1865 -0.6813
Si 0.2613 0.2405 1.1734
F -1.1495 0.9055 1.5143
H -1.5613 -0.1349 -1.1037
H -0.6943 -1.5016 -1.0495
H 1.3740 -0.2764 -0.9611
H 0.4666 1.1998 -1.0854
H 0.2387 -1.1273 1.7239
H 1.3082 1.0460 1.8278